**Dissociation curves of naphthalene (c1ccc2ccccc2c1) and bromine (BrBr), C···Br (computed, isolated molecules, molecules kept rigid in the shapes that they have in contact, zero with the same shapes far apart, ±0.004 eV)**

distance (Å),interaction energy (eV)
2.66,-0.085
2.86,-0.179
3.06,-0.201
3.26,-0.190
3.46,-0.167
3.76,-0.128
4.06,-0.094
4.56,-0.057
5.06,-0.034
6.06,-0.012
7.06,-0.005
9.06,-0.001